# Conformers, calculated (gas phase, atoms numbered as in the SMILES, hydrogens last, ±0.4 kJ/mol)

## CS[C@@H]1[C@H](/N=N/c2ccnc(C)c2)[C@@H](Oc2nnsn2)C[C@H]1C

conformer: shape | energy above the lowest (kJ/mol)
1: C1-S2-C3-C4 -63°; C3-C4-N5-N6 117°; N5-N6-C7-C8 -158°; C4-C14-O15-C16 -171°; C14-O15-C16-N17 3° | 0.00
2: C1-S2-C3-C4 -63°; C3-C4-N5-N6 117°; N5-N6-C7-C8 21°; C4-C14-O15-C16 -170°; C14-O15-C16-N17 5° | 0.21
3: C1-S2-C3-C4 -63°; C3-C4-N5-N6 117°; N5-N6-C7-C8 22°; C4-C14-O15-C16 -171°; C14-O15-C16-N17 5° | 0.36
4: C1-S2-C3-C4 81°; C3-C4-N5-N6 108°; N5-N6-C7-C8 -18°; C4-C14-O15-C16 -167°; C14-O15-C16-N17 -179° | 2.17
5: C1-S2-C3-C4 80°; C3-C4-N5-N6 121°; N5-N6-C7-C8 17°; C4-C14-O15-C16 -166°; C14-O15-C16-N17 -179° | 3.09

## C=CCCC(=O)Cc1ccc(Cl)cc1

1: C1-C2-C3-C4 118°; C2-C3-C4-C5 68°; C3-C4-C5-O6 19°; C4-C5-C7-C8 79°; C5-C7-C8-C9 64° | 0.00
2: C1-C2-C3-C4 116°; C2-C3-C4-C5 176°; C3-C4-C5-O6 -11°; C4-C5-C7-C8 -80°; C5-C7-C8-C9 -64° | 1.21
3: C1-C2-C3-C4 119°; C2-C3-C4-C5 -179°; C3-C4-C5-O6 7°; C4-C5-C7-C8 83°; C5-C7-C8-C9 64° | 1.33
4: C1-C2-C3-C4 115°; C2-C3-C4-C5 68°; C3-C4-C5-O6 13°; C4-C5-C7-C8 -59°; C5-C7-C8-C9 107° | 1.78
5: C1-C2-C3-C4 116°; C2-C3-C4-C5 176°; C3-C4-C5-O6 -8°; C4-C5-C7-C8 56°; C5-C7-C8-C9 68° | 2.51